# Computed bonds broken and formed (isolated molecules, 298.15 K, bond dissociation enthalpies in kJ/mol, from a machine-learned potential, ±2 kJ/mol)

N#CC1CCC(CO)CC1 + Cl → N#CC1CCC(C(O)Cl)CC1 + [H][H]; broken C-H in N#CC1CCC(CO)CC1 398.6, Cl-H in Cl 431.1; formed C-Cl in N#CC1CCC(C(O)Cl)CC1 353.9, H-H in [H][H] 435.4; ΔH 829.7 - 789.3 = 40.4 kJ/mol